## Isomers of C5H6FN, calculated (isolated molecules, 298.15 K, ±0.17 kcal/mol)

isomer	relative enthalpy (kcal/mol)
C#CC[N@]1C[C@H]1F	0.0
C#CC[N@]1C[C@@H]1F	2.9